A distorted molecule: calculated forces (eV/Å, ±0.009) and positions (Å); atoms in the order of the SMILES, hydrogens last

## C=C(C)[C@@H](Br)CCC

Energy above the relaxed shape: 0.993 eV

C1: force (0.027, 0.050, -0.052); at (-0.574, 1.836, -1.788)
C2: force (0.060, -0.372, -0.143); at (-0.182, 0.593, -1.499)
C3: force (-0.433, -3.004, -1.758); at (1.158, 0.058, -1.900)
C4: force (0.000, -0.063, -0.015); at (-1.090, -0.305, -0.718)
Br5: force (-0.052, 0.012, 0.029); at (-1.733, -1.750, -1.904)
C6: force (-0.006, -0.011, -0.002); at (-0.461, -0.940, 0.510)
C7: force (0.018, -0.020, 0.038); at (-0.009, 0.109, 1.521)
C8: force (-0.017, 0.013, -0.024); at (0.587, -0.532, 2.767)
H9: force (-0.006, 0.005, -0.019); at (0.068, 2.512, -2.336)
H10: force (0.032, -0.008, 0.024); at (-1.547, 2.203, -1.489)
H11: force (-0.043, -0.279, -0.145); at (1.779, -0.142, -1.025)
H12: force (-0.025, -0.213, -0.164); at (1.681, 0.770, -2.533)
H13: force (0.446, 3.855, 2.244); at (1.018, -1.163, -2.607)
H14: force (-0.011, 0.007, 0.001); at (-1.999, 0.227, -0.451)
H15: force (0.012, 0.013, -0.013); at (-1.191, -1.607, 0.972)
H16: force (-0.006, 0.005, -0.003); at (0.385, -1.561, 0.208)
H17: force (-0.005, 0.005, 0.003); at (-0.861, 0.735, 1.796)
H18: force (0.003, 0.008, -0.007); at (0.723, 0.774, 1.060)
H19: force (0.002, -0.003, 0.001); at (1.456, -1.139, 2.512)
H20: force (0.003, 0.002, 0.005); at (-0.140, -1.183, 3.254)
H21: force (0.001, -0.002, 0.002); at (0.902, 0.220, 3.488)